Geometry, calculated (isolated molecules, Å, at the energy minimum)

**NC(=O)[C@H]1CCN[C@@H]1CS(N)(=O)=O, C6H13N3O3S**

Rotational constants (GHz): 1.083, 0.593, 0.458

26
C6H13N3O3S
N 1.482 -2.263 -0.923
C 1.274 -1.087 -0.285
O 2.184 -0.293 -0.080
C -0.125 -0.872 0.251
C -0.289 -1.508 1.660
C -0.745 -0.336 2.550
N -1.328 0.667 1.658
C -0.458 0.616 0.482
C -1.101 1.356 -0.675
S -0.127 1.409 -2.164
N 1.338 1.978 -1.771
O 0.061 0.052 -2.578
O -0.739 2.367 -3.023
H 0.696 -2.734 -1.332
H 2.366 -2.362 -1.391
H -0.842 -1.306 -0.448
H -1.043 -2.292 1.630
H 0.639 -1.954 2.014
H -1.458 -0.630 3.316
H 0.116 0.115 3.043
H -2.257 0.358 1.386
H 0.474 1.115 0.757
H -1.307 2.388 -0.395
H -2.038 0.886 -0.981
H 1.871 1.370 -1.154
H 1.355 2.961 -1.548

**C=C[C@H](O)OC/C=C/C(N)=O, C7H11NO3**

Rotational constants (GHz): 2.660, 0.398, 0.361

22
C7H11NO3
C -2.425 1.286 -2.909
C -2.156 0.769 -1.713
C -1.365 1.482 -0.657
O -0.631 2.569 -1.145
O -0.541 0.512 -0.062
C 0.081 0.975 1.122
C 0.995 -0.064 1.664
C 1.231 -1.245 1.097
C 2.181 -2.194 1.735
N 2.368 -3.351 1.042
O 2.743 -1.975 2.793
H -2.085 2.275 -3.183
H -3.002 0.734 -3.636
H -2.514 -0.212 -1.434
H -2.027 1.913 0.102
H -0.101 2.243 -1.879
H -0.684 1.219 1.871
H 0.642 1.892 0.923
H 1.508 0.172 2.589
H 0.741 -1.523 0.174
H 1.986 -3.477 0.125
H 3.054 -3.999 1.381

**CCOc1cn[nH]c1C(=O)O[C@H](Sc1ncc(O)nn1)B(O)O, C10H12BN5O6S**

Rotational constants (GHz): 0.281, 0.160, 0.117

35
C10H12BN5O6S
C -2.380 0.160 -4.875
C -2.854 -0.131 -3.475
O -1.842 0.326 -2.578
C -2.112 0.125 -1.281
C -3.249 -0.433 -0.664
N -3.112 -0.444 0.667
N -1.925 0.092 0.900
C -1.264 0.458 -0.233
C 0.064 1.043 -0.209
O 0.737 1.286 -1.188
O 0.451 1.292 1.054
C 1.879 1.527 1.240
S 2.295 1.049 2.907
C 2.150 -0.696 2.768
N 2.417 -1.354 3.922
C 2.337 -2.658 3.854
C 1.988 -3.276 2.637
O 1.911 -4.614 2.585
N 1.730 -2.585 1.555
N 1.809 -1.244 1.616
B 2.247 3.057 0.940
O 2.774 3.806 1.939
O 2.036 3.574 -0.288
H -2.234 1.229 -5.013
H -3.118 -0.188 -5.595
H -1.437 -0.346 -5.068
H -3.790 0.389 -3.256
H -3.010 -1.202 -3.323
H -4.145 -0.821 -1.112
H -1.582 0.192 1.838
H 2.401 0.862 0.551
H 2.539 -3.243 4.741
H 1.658 -4.845 1.683
H 2.966 4.702 1.653
H 1.666 2.911 -0.890

**CNC(F)(F)c1cc2c(nc1Cl)CC[C@H](/C=N/OC)C2, C13H16ClF2N3O**

Rotational constants (GHz): 0.597, 0.134, 0.114

36
C13H16ClF2N3O
C -3.793 -3.712 -2.755
N -2.803 -3.175 -1.823
C -1.833 -2.343 -2.394
F -1.248 -2.881 -3.523
F -2.449 -1.221 -2.863
C -0.745 -1.953 -1.422
C -0.619 -0.635 -1.012
C 0.383 -0.253 -0.124
C 1.247 -1.246 0.334
N 1.135 -2.527 -0.049
C 0.179 -2.855 -0.887
Cl 0.116 -4.543 -1.304
C 2.381 -0.939 1.272
C 2.220 0.411 1.955
C 1.862 1.486 0.926
C 1.942 2.847 1.537
N 0.920 3.605 1.590
O 1.230 4.812 2.218
C 0.056 5.607 2.261
C 0.497 1.181 0.326
H -4.527 -4.270 -2.183
H -4.300 -2.888 -3.248
H -3.356 -4.362 -3.514
H -2.356 -3.905 -1.289
H -1.310 0.102 -1.396
H 3.309 -0.953 0.694
H 2.458 -1.749 1.996
H 1.422 0.366 2.701
H 3.138 0.673 2.482
H 2.617 1.443 0.131
H 2.891 3.181 1.956
H -0.301 5.824 1.255
H 0.344 6.527 2.761
H -0.728 5.106 2.827
H -0.271 1.390 1.075
H 0.290 1.848 -0.511

**CNC(F)(F)c1cc2c(nc1Cl)CC[C@H](/C=N\OC)C2, C13H16ClF2N3O**

Rotational constants (GHz): 0.558, 0.147, 0.125

36
C13H16ClF2N3O
C -0.193 -5.307 -2.369
N -0.294 -3.870 -2.124
C 0.821 -3.291 -1.507
F 2.018 -3.651 -2.095
F 0.927 -3.795 -0.245
C 0.748 -1.784 -1.444
C 0.619 -1.146 -0.221
C 0.565 0.243 -0.140
C 0.641 0.961 -1.332
N 0.752 0.357 -2.525
C 0.805 -0.954 -2.569
Cl 0.945 -1.633 -4.163
C 0.581 2.463 -1.361
C 0.831 3.085 0.005
C -0.009 2.383 1.068
C 0.090 3.076 2.391
N -0.747 3.009 3.354
O -1.824 2.180 3.032
C -2.735 2.203 4.122
C 0.447 0.927 1.198
H -0.005 -5.816 -1.428
H 0.599 -5.564 -3.073
H -1.147 -5.653 -2.757
H -0.524 -3.361 -2.964
H 0.563 -1.742 0.679
H 1.297 2.819 -2.101
H -0.408 2.754 -1.725
H 1.889 2.993 0.270
H 0.598 4.150 -0.025
H -1.058 2.387 0.761
H 0.951 3.701 2.605
H -3.551 1.546 3.835
H -2.258 1.834 5.028
H -3.108 3.212 4.289
H -0.246 0.379 1.836
H 1.422 0.904 1.695

**CC(=O)N1C[C@H](C#N)CC1=O, C7H8N2O2**

Rotational constants (GHz): 2.228, 0.735, 0.567

19
C7H8N2O2
C -1.355 2.584 0.426
C -0.972 1.553 -0.590
O -1.248 1.633 -1.766
N -0.246 0.436 -0.152
C 0.136 -0.577 -1.130
C 1.193 -1.392 -0.368
C 1.305 -2.763 -0.853
N 1.374 -3.853 -1.231
C 0.744 -1.284 1.091
C 0.067 0.072 1.156
O -0.169 0.703 2.154
H -1.858 3.389 -0.099
H -0.477 2.952 0.952
H -2.007 2.150 1.180
H -0.721 -1.192 -1.406
H 0.525 -0.109 -2.028
H 2.163 -0.908 -0.484
H 1.548 -1.350 1.816
H -0.001 -2.044 1.330